# Conformers of N#COC(=O)c1nscc1N(/C=N\C1CCCCC1)C(N)=O, calculated (gas phase, atoms numbered as in the SMILES, hydrogens last, machine-learned potential, ±0.1 kcal/mol)

conformer: shape, energy above the lowest (kcal/mol)
1: C2-O3-C4-O5 0°; O3-C4-C6-N7 -26°; C9-C10-N11-C12 -43°; C10-N11-C12-N13 -51°; C12-N13-C14-C15 -122°; N13 on C14 axial, 0.00
2: C2-O3-C4-O5 0°; O3-C4-C6-N7 -16°; C9-C10-N11-C12 -42°; C10-N11-C12-N13 -41°; C12-N13-C14-C15 -66°; N13 on C14 axial, 0.66
3: C2-O3-C4-O5 -8°; O3-C4-C6-N7 144°; C9-C10-N11-C12 -36°; C10-N11-C12-N13 -55°; C12-N13-C14-C15 -118°; N13 on C14 axial, 1.26
4: C2-O3-C4-O5 0°; O3-C4-C6-N7 34°; C9-C10-N11-C12 52°; C10-N11-C12-N13 -128°; C12-N13-C14-C15 -130°; N13 on C14 axial, 1.53
5: C2-O3-C4-O5 1°; O3-C4-C6-N7 -39°; C9-C10-N11-C12 -40°; C10-N11-C12-N13 -113°; C12-N13-C14-C15 -134°; N13 on C14 axial, 2.58